# Isomers, computed (gas phase, 298.15 K)

## C5H7F3S (±0.8 kJ/mol)

isomer	enthalpy above the lowest of these (kJ/mol)
FC(F)(F)C/C=C\CS	5
FC(F)(F)C/C=C/CS	0

## C11H19NO4 (±3 kJ/mol)

isomer	enthalpy above the lowest of these (kJ/mol)
CCO[C@H]1O[C@]1(CCO)NC(=O)C1CCC1	165
COC(=O)CO[C@]12CCCC[C@@]1(N)OCC2	20
CC(=O)N[C@]1(C(=O)CCO)CCCOCC1	22
COC(=O)[C@H]1CC[C@@H](C(C)C)[C@H]([N+](=O)[O-])C1	184
CC(C)(C)N1C[C@H]2[C@H](OC[C@H]2O)[C@@H]1C(=O)O	0